Molecules in contact, computed (isolated molecules, best geometry found, against the relaxed molecules far apart, from a machine-learned potential, ±0.1 kcal/mol)

pair,energy gained on contact (kcal/mol)
CC1=C[C@@H]1C with CC(N)=O (acetamide),4.7
CNC (dimethylamine) with C1=CCC=C1 (cyclopentadiene),3.8
FCC=S with CBr (bromomethane),3.5
PCCCl with c1ccncc1 (pyridine),5.2
O=N[C@@H](S)C[SiH3] with CC(N)=O (acetamide),6.7
N[C@@H]1N[C@@H]1CO with CO (methanol),7.4
C[C@@H](N)[SiH3] with C=O (formaldehyde),4.4
FCC1CCC1 with CCO (ethanol),4.7
Nc1cnc[nH]1 with S (hydrogen sulfide),4.9
COC=O (methyl formate) with O=c1cccc[nH]1 (2-pyridone),9.5
CC#CC(=O)O with CC#N (acetonitrile),8.4
Fc1ccccc1 (fluorobenzene) with ClCl (chlorine),2.7

22
CC1=C[C@@H]1C and CC(N)=O, energy gained on contact 4.7 kcal/mol
C 3.159 2.225 -0.188
C 1.922 1.426 -0.110
C 1.281 0.308 -0.242
C 0.455 1.503 0.197
C -0.511 2.189 -0.746
H 3.401 2.641 0.790
H 3.028 3.061 -0.874
H 3.996 1.619 -0.529
H 1.238 -0.742 -0.480
H 0.164 1.567 1.248
H -0.154 2.113 -1.773
H -1.505 1.738 -0.705
H -0.621 3.246 -0.500
C -2.218 -3.548 0.422
C -1.200 -2.454 0.214
N -1.565 -1.218 0.638
O -0.123 -2.671 -0.313
H -2.603 -3.848 -0.550
H -1.717 -4.406 0.862
H -3.049 -3.245 1.055
H -2.451 -1.057 1.073
H -0.928 -0.448 0.510

21
CNC and C1=CCC=C1, energy gained on contact 3.8 kcal/mol
C 0.722 0.589 -2.470
N 1.329 1.074 -1.241
C 1.871 -0.020 -0.447
H 0.385 1.431 -3.072
H -0.148 -0.019 -2.219
H 1.398 -0.028 -3.076
H 2.071 1.721 -1.469
H 2.377 0.377 0.430
H 2.574 -0.652 -1.006
H 1.051 -0.651 -0.103
C -0.785 -1.028 2.351
C -0.694 0.303 2.163
C -1.344 0.671 0.865
C -1.828 -0.649 0.347
C -1.494 -1.623 1.217
H -0.399 -1.580 3.194
H -0.222 1.013 2.824
H -0.629 1.141 0.179
H -2.165 1.379 1.003
H -2.364 -0.775 -0.581
H -1.708 -2.675 1.109

12
FCC=S and CBr, energy gained on contact 3.5 kcal/mol
F -0.505 -0.876 -1.441
C -0.293 -1.656 -0.333
C -1.069 -1.195 0.855
S -2.073 0.060 0.914
H -0.576 -2.684 -0.573
H 0.772 -1.631 -0.090
H -0.894 -1.808 1.738
C 0.802 2.062 -0.320
Br 2.063 1.016 0.719
H 0.132 2.545 0.380
H 0.266 1.380 -0.966
H 1.374 2.787 -0.883